# Bond strengths (calculated, gas phase, 298.15 K, ±0.5 kcal/mol)

## CN(C)c1cc(C2CC2)n[nH]1

| bond | radicals formed | bond dissociation enthalpy (kcal/mol) |
| --- | --- | --- |
| C-N | [CH3] + C[N]c1cc(C2CC2)n[nH]1 | 66.4 |
| C-N | C[N]C + [c]1cc(C2CC2)n[nH]1 | 101.0 |
| C-C | CN(C)c1c[c]n[nH]1 + [CH]1CC1 | 117.6 |
| C-H | [CH2]N(C)c1cc(C2CC2)n[nH]1 + [H] | 91.2 |
| C-H | CN(C)c1[c]c(C2CC2)n[nH]1 + [H] | 119.9 |
| C-H | CN(C)c1cc([C]2CC2)n[nH]1 + [H] | 100.7 |
| C-H | CN(C)c1cc(C2[CH]C2)n[nH]1 + [H] | 108.4 |
| N-H | CN(C)C1=CC(C2CC2)=N[N]1 + [H] | 84.9 |

## CN(C)c1cc(C=O)[nH]n1

| bond | radicals formed | bond dissociation enthalpy (kcal/mol) |
| --- | --- | --- |
| C-N | [CH3] + C[N]c1cc(C=O)[nH]n1 | 71.9 |
| C-N | C[N]C + O=Cc1c[c]n[nH]1 | 102.5 |
| C-C | CN(C)c1c[c][nH]n1 + [CH]=O | 106.3 |
| C-H | [CH2]N(C)c1cc(C=O)[nH]n1 + [H] | 91.6 |
| C-H | CN(C)c1[c]c(C=O)[nH]n1 + [H] | 120.3 |
| C-H | CN(C)c1cc([C]=O)[nH]n1 + [H] | 92.0 |
| N-H | CN(C)C1=N[N]C(C=O)=C1 + [H] | 89.5 |